# Proton affinities of C=CS(=O)(=O)CCSC (calculated, isolated molecules, 298.15 K, machine-learned potential, ±0.5 kcal/mol)

{"ion_formed": "C=CS(=O)(=O)CC[SH+]C", "atom": "S", "proton_affinity_kcal_per_mol": 204.8}
{"ion_formed": "C=CS(=O)(=[OH+])CCSC", "atom": "O", "proton_affinity_kcal_per_mol": 204.0}